Calculated bonds broken and formed (isolated molecules, 298.15 K, bond dissociation enthalpies in kJ/mol, ±2 kJ/mol)

NC(=O)c1ccncn1 + methane (C) → Cc1nccc(C(N)=O)n1 + hydrogen ([H][H])
Broken: C-H in NC(=O)c1ccncn1 457.4, C-H in methane (C) 438.0
Formed: C-C in Cc1nccc(C(N)=O)n1 431.9, H-H in hydrogen ([H][H]) 435.4
ΔH = 895.4 - 867.3 = 28.1 kJ/mol

O=C(O)[SiH2]OCCl + chloromethane (CCl) → C[SiH2]OCCl + O=C(O)Cl
Broken: Si-C in O=C(O)[SiH2]OCCl 355.5, C-Cl in chloromethane (CCl) 349.7
Formed: Si-C in C[SiH2]OCCl 389.5, C-Cl in O=C(O)Cl 352.0
ΔH = 705.2 - 741.5 = -36.3 kJ/mol

CC(=O)CC=NCS + hydrogen fluoride (F) → FCS + CC(=O)CC=N
Broken: C-N in CC(=O)CC=NCS 287.7, F-H in hydrogen fluoride (F) 570.3
Formed: C-F in FCS 441.7, N-H in CC(=O)CC=N 377.5
ΔH = 858.0 - 819.2 = 38.8 kJ/mol